**Tautomeric equilibria (computed, isolated molecules, 298.15 K, from a machine-learned potential, ±0.02 eV)**

| tautomer A | tautomer B | ΔH (A to B) (eV) | ΔG (A to B) (eV) |
| --- | --- | --- | --- |
| C=CC1CC(=C(C)O)OC1=O | C=CC1CC(C(C)=O)OC1=O | -0.348 | -0.336 |
| C=CC1=C(O)OC(=C(C)O)C1 | C=CC1CC(C(C)=O)OC1=O | -1.098 | -1.058 |
| C=CC1=C(O)OC(C(=C)O)C1 | C=CC1CC(C(C)=O)OC1=O | -1.222 | -1.208 |
| C=CC1CC(C(=C)O)OC1=O | C=CC1CC(C(C)=O)OC1=O | -0.451 | -0.458 |
| C=CC1CC(C(=N)O)=C(O)O1 | C=CC1CC(C(N)=O)C(=O)O1 | -1.171 | -1.173 |
| C=CC1CC(=C(N)O)C(=O)O1 | C=CC1CC(C(N)=O)C(=O)O1 | -0.452 | -0.458 |
| C=CC1CC(C(=N)O)C(=O)O1 | C=CC1CC(C(N)=O)C(=O)O1 | -0.566 | -0.569 |
| C=CC1CC(C(N)=O)=C(O)O1 | C=CC1CC(C(N)=O)C(=O)O1 | -0.547 | -0.548 |
| C=CC1=C(O)OC(=C(N)O)C1 | C=CC1CC(C(N)=O)OC1=O | -1.874 | -1.839 |
| C=CC1=C(O)OC(C(=N)O)C1 | C=CC1CC(C(N)=O)OC1=O | -1.322 | -1.309 |
| C=CC1CC(C(=N)O)OC1=O | C=CC1CC(C(N)=O)OC1=O | -0.559 | -0.571 |
| C=CC1CC(=C(N)O)OC1=O | C=CC1CC(C(N)=O)OC1=O | -1.102 | -1.095 |